**Enthalpies of homolysis, computed (gas phase, 298.15 K, some bonds left out, ±0.5 kcal/mol)**

C#CC1CN(C(C)(C)C)CCO1

bond: radicals formed; enthalpy of homolysis (kcal/mol)
C-H: [C]#CC1CN(C(C)(C)C)CCO1 + [H]; 133.3
C-C: [C]#C + CC(C)(C)N1C[CH]OCC1; 120.9
C-H: C#CC1CN(C([CH2])(C)C)CCO1 + [H]; 101.9
C-H: C#CC1CN(C(C)(C)C)C[CH]O1 + [H]; 98.5
C-H: C#CC1[CH]N(C(C)(C)C)CCO1 + [H]; 92.5
C-H: C#CC1CN(C(C)(C)C)[CH]CO1 + [H]; 92.4
C-H: C#C[C]1CN(C(C)(C)C)CCO1 + [H]; 86.6
C-C: C#CC1CN([C](C)C)CCO1 + [CH3]; 81.4
C-N: C#CC1C[N]CCO1 + C[C](C)C; 76.6

CC(=O)C(Cl)CO

O-H: CC(=O)C(Cl)C[O] + [H]; 108.4
C-H: [CH2]C(=O)C(Cl)CO + [H]; 96.0
C-O: [CH2]C(Cl)C(C)=O + [OH]; 95.9
C-H: CC(=O)C(Cl)[CH]O + [H]; 95.7
C-H: CC(=O)[C](Cl)CO + [H]; 89.2
C-C: [CH3] + O=[C]C(Cl)CO; 86.9
C-C: C[C]=O + OC[CH]Cl; 81.7
C-C: CC(=O)[CH]Cl + [CH2]O; 78.9
C-Cl: CC(=O)[CH]CO + [Cl]; 76.4

CC(=O)C=CCc1ccccc1

C-H: CC(=O)C=CCc1cc[c]cc1 + [H]; 113.0
C-H: CC(=O)C=CCc1[c]cccc1 + [H]; 112.6
C-H: CC(=O)C=CCc1c[c]ccc1 + [H]; 112.6
C-H: CC(=O)[C]=CCc1ccccc1 + [H]; 109.5
C-H: CC(=O)C=[C]Cc1ccccc1 + [H]; 107.4
C-C: C[C]=O + [CH]=CCc1ccccc1; 96.9
C-H: [CH2]C(=O)C=CCc1ccccc1 + [H]; 95.8
C-C: [CH]=CC(C)=O + [CH2]c1ccccc1; 89.2
C-C: [CH2]C=CC(C)=O + [c]1ccccc1; 85.7
C-C: [CH3] + O=[C]C=CCc1ccccc1; 83.9
C-H: CC(=O)C=C[CH]c1ccccc1 + [H]; 79.5

CS(=O)(=O)c1ccc2cc(Cl)oc2c1

C-H: CS(=O)(=O)c1ccc2[c]c(Cl)oc2c1 + [H]; 121.8
C-H: CS(=O)(=O)c1[c]c2oc(Cl)cc2cc1 + [H]; 117.2
C-H: CS(=O)(=O)c1[c]cc2cc(Cl)oc2c1 + [H]; 115.0
C-H: CS(=O)(=O)c1c[c]c2cc(Cl)oc2c1 + [H]; 114.2
C-H: [CH2]S(=O)(=O)c1ccc2cc(Cl)oc2c1 + [H]; 104.2
C-Cl: CS(=O)(=O)c1ccc2c[c]oc2c1 + [Cl]; 101.2
C-S: C[S](=O)=O + Clc1cc2cc[c]cc2o1; 83.5
C-S: [CH3] + O=[S](=O)c1ccc2cc(Cl)oc2c1; 71.9

COCCC(C)N=O

C-H: [CH2]OCCC(C)N=O + [H]; 96.5
C-H: CO[CH]CC(C)N=O + [H]; 94.6
C-O: C[O] + [CH2]CC(C)N=O; 86.3
C-O: [CH3] + CC(CC[O])N=O; 84.2
C-H: COCC[C](C)N=O + [H]; 67.4
C-C: [CH2]COC + C[CH]N=O; 60.2
C-C: COCC[CH]N=O + [CH3]; 60.0
C-N: C[CH]CCOC + [N]=O; 40.8

NCc1cc(S)[nH]n1

C-H: NCc1[c]c(S)[nH]n1 + [H]; 120.9
C-C: [CH2]N + Sc1c[c]n[nH]1; 101.0
N-H: [NH]Cc1cc(S)[nH]n1 + [H]; 100.8
N-H: NCC1=N[N]C(S)=C1 + [H]; 96.8
C-S: NCc1c[c][nH]n1 + [SH]; 93.8
C-H: N[CH]c1cc(S)[nH]n1 + [H]; 83.6
S-H: NCc1cc([S])[nH]n1 + [H]; 75.7
C-N: [NH2] + [CH2]c1cc(S)[nH]n1; 75.4

C=CC=C(OC)C(=O)C#CC

C-C: [C]#CC(=O)C(=CC=C)OC + [CH3]; 126.3
C-C: [CH]=C + [CH]=C(OC)C(=O)C#CC; 116.6
C-C: C=CC=C([C]=O)OC + [C]#CC; 115.9
C-H: [CH]=CC=C(OC)C(=O)C#CC + [H]; 111.8
C-H: C=C[C]=C(OC)C(=O)C#CC + [H]; 103.0
C-O: C=CC=[C]C(=O)C#CC + C[O]; 99.8
C-H: [CH2]OC(=CC=C)C(=O)C#CC + [H]; 97.9
C-H: C=[C]C=C(OC)C(=O)C#CC + [H]; 94.9
C-C: C=CC=[C]OC + CC#C[C]=O; 92.7
C-H: [CH2]C#CC(=O)C(=CC=C)OC + [H]; 90.3
C-O: C=CC=C([O])C(=O)C#CC + [CH3]; 54.6

CS(=O)NCC(=O)O

O-H: CS(=O)NCC([O])=O + [H]; 111.3
C-O: CS(=O)NC[C]=O + [OH]; 110.2
C-H: [CH2]S(=O)NCC(=O)O + [H]; 102.6
N-H: CS(=O)[N]CC(=O)O + [H]; 93.2
C-C: [CH2]NS(C)=O + O=[C]O; 87.6
C-H: CS(=O)N[CH]C(=O)O + [H]; 84.3
C-N: CS([NH])=O + [CH2]C(=O)O; 71.2
C-S: [CH3] + O=[S]NCC(=O)O; 55.1
N-S: C[S]=O + [NH]CC(=O)O; 54.7